A distorted molecule: calculated positions (Å) and forces (eV/Å, ±0.009); atoms in the order of the SMILES, hydrogens last

## O=C(CCc1ccccc1)NCc1ccco1

Energy above the relaxed shape: 2.415 eV

32
positions, forces
O -0.493 2.725 -0.762 -0.086 0.221 -0.193
C 0.559 2.219 -0.449 1.170 -1.727 -0.037
C 1.208 2.401 0.935 2.906 2.819 -3.818
C 0.299 2.017 1.963 -1.239 -2.498 3.738
C 0.107 0.404 1.998 -3.563 5.788 -2.551
C 0.953 -0.344 2.662 0.510 -4.025 0.409
C 0.710 -1.750 2.559 2.060 -0.768 0.957
C -0.350 -2.257 1.824 1.505 -3.593 1.592
C -1.195 -1.406 1.236 -3.361 0.801 -2.478
C -1.040 -0.059 1.255 3.203 0.159 2.208
N 1.262 1.334 -1.286 -2.379 1.876 -0.788
C 0.631 0.894 -2.521 0.293 -1.083 -0.704
C -0.270 -0.308 -2.395 4.836 -0.838 1.726
C -1.501 -0.564 -2.608 -6.651 -0.493 -0.935
C -1.835 -1.973 -2.353 7.069 1.143 -0.015
C -0.563 -2.560 -2.103 -2.643 6.821 -0.388
O 0.365 -1.489 -1.971 -0.366 -0.755 -1.165
H 2.221 1.846 0.913 -1.567 0.929 0.439
H 1.415 3.577 0.917 -0.163 -2.377 0.401
H 0.747 2.280 2.939 -0.159 -0.116 -0.234
H -0.662 2.561 1.962 0.347 -0.444 -0.473
H 1.771 0.041 3.209 0.702 0.302 0.482
H 1.467 -2.455 3.030 -1.224 0.906 -0.542
H -0.554 -3.405 1.775 0.588 2.292 0.094
H -2.049 -1.748 0.652 0.173 -0.379 0.225
H -1.662 0.663 0.824 -0.890 0.589 -0.733
H 1.957 0.765 -0.914 1.116 -0.878 0.774
H 0.058 1.678 -2.986 -0.231 0.505 0.279
H 1.388 0.621 -3.289 -0.092 0.210 0.722
H -2.253 0.189 -2.907 0.623 -0.562 0.218
H -2.650 -2.540 -2.327 -3.587 -1.593 -0.321
H -0.228 -3.423 -1.735 1.100 -3.233 1.113

Bond to hydrogen, length, relaxed length, force on H away from its neighbour:
C3–H18 1.155 1.091 -1.829
C3–H19 1.194 1.090 -2.375
C4–H20 1.106 1.090 -0.299
C4–H21 1.104 1.089 -0.520
C6–H22 1.057 1.084 0.903
C7–H23 1.137 1.081 -1.602
C8–H24 1.167 1.081 -2.361
C9–H25 1.090 1.081 -0.137
C10–H26 1.046 1.083 1.238
N11–H27 0.972 1.004 1.608
C12–H28 1.077 1.086 0.370
C12–H29 1.112 1.090 -0.613
C14–H30 1.105 1.074 -0.866
C15–H31 0.993 1.075 3.845
C16–H32 0.996 1.074 3.582